Conformers, computed (gas phase, atoms numbered as in the SMILES, hydrogens last, from a machine-learned potential, ±0.004 eV)

**C=C[C@@H]1C[C@@](CN)(O[C@@H]2CCCCC[C@@H]3CCSCC[C@H]32)CS1**

conformer: shape | relative energy (eV)
1: C1-C2-C3-C4 -7°; C4-C5-C6-N7 59°; C5-C6-N7-H32 -69°; C4-C5-O8-C9 168°; C5-O8-C9-C10 -107° | 0.000
2: C1-C2-C3-C4 120°; C4-C5-C6-N7 56°; C5-C6-N7-H32 -79°; C4-C5-O8-C9 173°; C5-O8-C9-C10 -119° | 0.147
3: C1-C2-C3-C4 -132°; C4-C5-C6-N7 50°; C5-C6-N7-H32 55°; C4-C5-O8-C9 169°; C5-O8-C9-C10 -124° | 0.161
4: C1-C2-C3-C4 -125°; C4-C5-C6-N7 -179°; C5-C6-N7-H32 180°; C4-C5-O8-C9 -46°; C5-O8-C9-C10 -97° | 0.174
5: C1-C2-C3-C4 -11°; C4-C5-C6-N7 178°; C5-C6-N7-H32 -46°; C4-C5-O8-C9 54°; C5-O8-C9-C10 -103° | 0.203

**C=C[C@@H]1C[C@@](CN)(O[C@H]2CCCCC[C@H]3CCSCC[C@@H]32)CS1**

1: C1-C2-C3-C4 -127°; C4-C5-C6-N7 -62°; C5-C6-N7-H32 -161°; C4-C5-O8-C9 -179°; C5-O8-C9-C10 105° | 0.000
2: C1-C2-C3-C4 113°; C4-C5-C6-N7 -59°; C5-C6-N7-H32 -161°; C4-C5-O8-C9 175°; C5-O8-C9-C10 112° | 0.050
3: C1-C2-C3-C4 -12°; C4-C5-C6-N7 -179°; C5-C6-N7-H32 -65°; C4-C5-O8-C9 58°; C5-O8-C9-C10 123° | 0.060
4: C1-C2-C3-C4 -6°; C4-C5-C6-N7 -58°; C5-C6-N7-H32 79°; C4-C5-O8-C9 179°; C5-O8-C9-C10 98° | 0.073
5: C1-C2-C3-C4 120°; C4-C5-C6-N7 43°; C5-C6-N7-H32 -92°; C4-C5-O8-C9 -62°; C5-O8-C9-C10 116° | 0.077